## Computed isomers of C10H16O4 (gas phase, 298.15 K, ±1 kJ/mol)

isomer: relative enthalpy (kJ/mol)
CC(=O)O[C@H]1CCC[C@H](OC(C)=O)C1: 0
CC(=O)O[C@H]1CCC[C@@H](OC(C)=O)C1: 0